**Enthalpies of isomers of C10H10O4S, computed (gas phase, 298.15 K, ±0.2 kcal/mol)**

isomer	enthalpy above the lowest of these (kcal/mol)
COC(=O)[C@@H]1COC(=O)[C@@H]1c1cccs1	0.5
COC(=O)[C@@H]1COC(=O)[C@H]1c1cccs1	0.0